Reaction thermochemistry (calculated, isolated molecules, 298.15 K, ±2 kJ/mol)

reaction: ΔH (kJ/mol); Gibbs energy of reaction (kJ/mol)
CP(C)(=O)CCCBr + ClCl -> CP(C)(=O)C(Cl)CCBr + Cl: -119; -117
CP(C)(=O)CCCBr -> C=CCP(C)(C)=O + Br: 71; 23
CP(C)(=O)CCCBr + C -> CCBr + CCP(C)(C)=O: 14; 2
CP(C)(=O)CCCBr + Cl -> CP(C)(=O)CCCCl + Br: 9; 9
CP(C)(=O)CCCBr + ClCl -> CP(C)(=O)CCC(Cl)Br + Cl: -114; -111
CP(C)(=O)CCCBr + N -> CP(C)(=O)CCCN + Br: 19; 23
CP(C)(=O)CCCBr + C -> CCCBr + CP(C)(C)=O: 8; -1
CP(C)CCCBr + C -> CCCBr + CP(C)C: 7; 1
CP(C)CCCBr + ClCl -> CP(CCl)CCCBr + Cl: -114; -112
CP(C)CCCBr -> C=CCP(C)C + Br: 67; 22
CP(C)CCCBr + ClCl -> CP(C)CC(Cl)CBr + Cl: -127; -122
CP(C)CCCBr + N -> CP(C)CCCN + Br: 25; 26
CP(C)CCCBr + C -> CBr + CCCP(C)C: 19; 13
CP(C)CCCBr + Cl -> CP(C)CCCCl + Br: 9; 9
CP(C)CCCC=O + C -> CCCC=O + CP(C)C: 7; 0
CP(C)CCCC=O + ClCl -> CP(CCl)CCCC=O + Cl: -112; -110
CP(C)CCCC=O + CN -> CN=CCCCP(C)C + O: -18; -13
CP(C)CCCC=O + NO -> CP(C)CCCC=NO + O: -52; -47
CP(C)CCCC=O + OO -> CP(C)CCCC(=O)O + O: -372; -366
CP(C)CCCC=O + CO -> COC(O)CCCP(C)C: -47; 7
CP(C)CCCC=O + [H][H] -> CP(C)CCCCO: -66; -27
CP(C)CCCC=O + ClCl -> CP(C)CCC(Cl)C=O + Cl: -120; -117
CP(C)CCCCF + ClCl -> CP(CCl)CCCCF + Cl: -114; -111
CP(C)CCCCF + C -> CCCP(C)C + CCF: 10; 2
CP(C)CCCCF + C -> CCCF + CCP(C)C: 12; 3
CP(C)CCCCF + ClCl -> CP(C)CCC(Cl)CF + Cl: -128; -124
CP(C)CCCS(C)=O + C -> CCCP(C)C + CS(C)=O: 15; 5
CP(C)CCCS(C)=O + C -> CCP(C)C + CCS(C)=O: 12; 2
CP(C)CCCS(C)=O + ClCl -> CP(C)CCCS(=O)CCl + Cl: -106; -102
CP(C)CCCS(C)=O + ClCl -> CP(C)C(Cl)CCS(C)=O + Cl: -127; -122
CS(=O)(=O)CCCCO -> C=CCCS(C)(=O)=O + O: 46; -8
CS(=O)(=O)CCCCO + C -> CCCCO + CS(C)(=O)=O: 24; 10
CS(=O)(=O)CCCCO + C -> CCCO + CCS(C)(=O)=O: 21; 5
CS(=O)(=O)CCCCO -> CS(=O)(=O)CCCC=O + [H][H]: 74; 34
CS(=O)(=O)CCCCO + ClCl -> CS(=O)(=O)CCCC(O)Cl + Cl: -137; -134
CS(=O)(=O)CCCCO + ClCl -> CS(=O)(=O)CCC(Cl)CO + Cl: -125; -127